Distorted molecules, calculated forces (kcal/mol/Å, ±0.2) and positions (Å). Atoms in the order of the SMILES, hydrogens last

CC(=O)OCOS(=O)(=O)c1ccccc1:

Energy above the relaxed shape: 15.8 kcal/mol

C1: force (-0.3, -0.3, 0.3); at (1.303, 1.200, -1.894)
C2: force (-0.7, 0.1, 0.0); at (-0.189, 1.122, -1.915)
O3: force (0.5, 0.1, 0.3); at (-0.871, 0.633, -2.771)
O4: force (0.3, 0.2, -0.3); at (-0.710, 1.693, -0.786)
C5: force (-0.6, -0.5, -0.1); at (-2.101, 1.564, -0.632)
O6: force (-1.0, 1.4, -1.1); at (-2.450, 0.248, -0.222)
S7: force (-0.3, -2.5, -2.5); at (-2.077, -0.208, 1.258)
O8: force (-2.6, -1.2, 1.0); at (-2.890, -1.345, 1.485)
O9: force (-0.1, -0.1, -0.1); at (-2.119, 0.933, 2.111)
C10: force (14.1, 42.2, 34.3); at (-0.406, -0.730, 1.093)
C11: force (62.1, -206.9, -147.5); at (0.564, 0.054, 1.843)
C12: force (-38.0, 37.4, 22.6); at (1.909, -0.488, 1.646)
C13: force (-9.4, 4.5, 1.9); at (2.204, -1.585, 0.845)
C14: force (-0.1, 0.0, -0.2); at (1.189, -2.254, 0.164)
C15: force (6.1, 5.7, 5.4); at (-0.127, -1.832, 0.289)
H16: force (0.0, 0.0, 0.1); at (1.672, 0.629, -1.042)
H17: force (0.0, 0.2, 0.1); at (1.619, 2.232, -1.763)
H18: force (0.2, 0.0, -0.4); at (1.698, 0.793, -2.817)
H19: force (0.1, -0.1, -0.2); at (-2.389, 2.279, 0.130)
H20: force (0.1, 0.1, 0.2); at (-2.616, 1.703, -1.576)
H21: force (-35.6, 120.0, 85.6); at (0.340, 0.807, 2.379)
H22: force (4.9, -2.3, -0.9); at (2.698, 0.027, 2.175)
H23: force (0.2, 1.2, 1.0); at (3.226, -1.923, 0.752)
H24: force (0.2, -0.6, -0.3); at (1.422, -3.106, -0.458)
H25: force (-0.4, 1.4, 1.0); at (-0.930, -2.346, -0.221)

Bond to hydrogen, length, relaxed length, force on H away from its neighbour:
C1–H16 1.090 1.090 0.1
C1–H17 1.087 1.087 0.2
C1–H18 1.083 1.083 0.4
C5–H19 1.084 1.084 -0.2
C5–H20 1.084 1.084 -0.2
C11–H21 0.951 1.080 151.6
C12–H22 1.081 1.081 2.0
C13–H23 1.080 1.080 -0.3
C14–H24 1.080 1.080 0.7
C15–H25 1.081 1.081 -0.8

OCc1cccnc1F:

Energy above the relaxed shape: 128.1 kcal/mol

O1: force (89.6, 74.9, -24.0); at (-0.586, -2.522, 0.638)
C2: force (-91.8, -33.2, -32.5); at (-1.161, -1.292, 0.211)
C3: force (196.9, -112.3, 129.2); at (-0.371, -0.118, -0.072)
C4: force (-184.9, 54.7, -90.6); at (1.153, -0.196, 0.581)
C5: force (168.0, 108.9, -33.9); at (1.813, 0.891, 0.336)
C6: force (-40.3, -99.0, 83.5); at (1.334, 2.056, -0.489)
N7: force (256.0, 375.7, -72.0); at (0.020, 1.992, -0.721)
C8: force (-307.6, -297.9, -3.6); at (-0.531, 1.039, -0.613)
F9: force (-29.9, 18.9, -16.2); at (-1.842, 0.998, -1.115)
H10: force (-60.0, -37.1, 33.0); at (-1.148, -3.108, 1.032)
H11: force (12.6, -1.1, 22.7); at (-2.078, -0.986, 0.738)
H12: force (2.3, 5.7, -23.2); at (-1.700, -1.582, -0.682)
H13: force (40.5, -101.6, 50.4); at (1.246, -1.131, 0.840)
H14: force (-86.7, 0.3, -16.0); at (3.073, 0.924, 0.613)
H15: force (35.3, 43.1, -6.8); at (1.787, 2.965, -0.589)

Bond to hydrogen, length, relaxed length, force on H away from its neighbour:
O1–H10 0.902 0.957 75.9
C2–H11 1.101 1.093 0.1
C2–H12 1.083 1.094 16.5
C4–H13 0.975 1.079 114.7
C5–H14 1.291 1.079 -88.1
C6–H15 1.021 1.080 54.7